Computed geometry of C=C[C@@H](C#CC)C[C@@H](C=C)N(C)C, C12H19N (gas phase, Å, at the energy minimum):

Rotational constants (GHz): 0.929, 0.477, 0.407

32
C=C[C@@H](C#CC)C[C@@H](C=C)N(C)C
C 2.9621 -0.6567 -2.6353
C 1.6502 -0.7274 -2.4238
C 0.9602 -0.6439 -1.0880
C 1.8934 -0.5367 0.0347
C 2.6528 -0.4258 0.9661
C 3.5735 -0.3064 2.0938
C -0.0362 0.5266 -1.0839
C -0.9157 0.5629 0.1635
C -1.8210 1.7655 0.1344
C -1.9029 2.6581 1.1198
N -1.6247 -0.7123 0.3455
C -2.6897 -0.9443 -0.6152
C -2.1322 -0.8510 1.6980
H 3.6545 -0.5392 -1.8133
H 3.3653 -0.7198 -3.6354
H 0.9791 -0.8467 -3.2681
H 0.3729 -1.5557 -0.9451
H 3.5230 0.6888 2.5318
H 3.3312 -1.0315 2.8687
H 4.5992 -0.4830 1.7746
H -0.6565 0.4621 -1.9814
H 0.5149 1.4662 -1.1490
H -0.2553 0.6577 1.0289
H -2.4414 1.8932 -0.7473
H -2.5692 3.5072 1.0628
H -1.2941 2.5626 2.0102
H -3.0529 -1.9642 -0.4950
H -2.3159 -0.8417 -1.6324
H -3.5448 -0.2656 -0.4886
H -2.9067 -0.1104 1.9447
H -1.3127 -0.7430 2.4072
H -2.5605 -1.8455 1.8171